Conformers of CC1(/C=C\[C@H](C[C@H]2C[C@H](Br)NCO2)O[Si](C)(C)C)CCC1, computed (gas phase, atoms numbered as in the SMILES, hydrogens last, ±0.1 kcal/mol)

conformer: shape | ΔE (kcal/mol)
1: C1-C2-C3-C4 -77°; C3-C4-C5-C6 -134°; C4-C5-C6-C7 -174°; C5-C6-C7-C8 -38°; C4-C5-O14-Si15 44°; C6 on C7 equatorial; Br10 on C9 axial | 0.00
2: C1-C2-C3-C4 -44°; C3-C4-C5-C6 -65°; C4-C5-C6-C7 -50°; C5-C6-C7-C8 167°; C4-C5-O14-Si15 -161°; C6 on C7 equatorial; Br10 on C9 axial | 2.96
3: C1-C2-C3-C4 -67°; C3-C4-C5-C6 -134°; C4-C5-C6-C7 -174°; C5-C6-C7-C8 -39°; C4-C5-O14-Si15 43°; C6 on C7 equatorial; Br10 on C9 axial | 3.53
4: C1-C2-C3-C4 -77°; C3-C4-C5-C6 -114°; C4-C5-C6-C7 166°; C5-C6-C7-C8 -65°; C4-C5-O14-Si15 -115°; C6 on C7 equatorial; Br10 on C9 axial | 3.83